Proton affinities, calculated (isolated molecules, 298.15 K, from a machine-learned potential, ±0.6 kcal/mol):

N#Cc1ccc2c(C#N)c[nH]c2c1

{"ion_formed": "N#Cc1c[nH]c2cc(C#[NH+])ccc12", "atom": "N", "proton_affinity_kcal_per_mol": 195.0}

CSCNC(=O)NCS(C)(=O)=O

{"ion_formed": "CSCNC(=[OH+])NCS(C)(=O)=O", "atom": "O", "proton_affinity_kcal_per_mol": 215.9}
{"ion_formed": "C[SH+]CNC(=O)NCS(C)(=O)=O", "atom": "S", "proton_affinity_kcal_per_mol": 208.2}